**Isomers of C12H22O (computed, isolated molecules, 298.15 K, ±0.2 kcal/mol)**

{"isomer": "CCO[C@@H]1CC[C@H]2CCCCC[C@H]21", "delta_h_relative_to_the_lowest_isomer_listed_kcal_per_mol": 0.0}
{"isomer": "CCO[C@@H]1CC[C@@H]2CCCCC[C@H]21", "delta_h_relative_to_the_lowest_isomer_listed_kcal_per_mol": 0.5}
{"isomer": "CCO[C@@H]1CC[C@@H]2CCCCC[C@@H]21", "delta_h_relative_to_the_lowest_isomer_listed_kcal_per_mol": 0.6}
{"isomer": "CCO[C@@H]1CC[C@H]2CCCCC[C@@H]21", "delta_h_relative_to_the_lowest_isomer_listed_kcal_per_mol": 1.3}